Distorted molecules: calculated forces (eV/Å, ±0.009) and positions (Å); atoms in the order of the SMILES, hydrogens last

C[S@@](=O)CC(=O)OCCN:

Energy above the relaxed shape: 2.076 eV

atom Fx Fy Fz x y z
C1 -1.396 1.383 -4.056 -1.147 1.795 -1.916
S2 2.223 -0.380 0.154 -1.401 0.064 -2.060
O3 -1.945 0.166 0.065 0.027 -0.482 -2.008
C4 8.142 -5.197 1.259 -2.188 -0.157 -0.441
C5 0.443 6.280 -1.630 -1.067 0.022 0.710
O6 -1.226 -3.542 -0.196 -0.762 1.224 1.015
O7 -2.093 -2.776 -1.124 -0.333 -0.983 1.024
C8 2.472 5.347 1.676 0.731 -0.886 1.869
C9 -2.278 0.377 3.778 2.034 -0.329 1.045
N10 -0.335 -2.379 -3.314 2.389 -1.105 -0.015
H11 1.298 0.275 1.878 -0.577 2.090 -1.113
H12 -0.632 -0.814 1.688 -0.664 2.149 -2.912
H13 0.303 -0.222 0.180 -2.131 2.299 -1.905
H14 -1.039 -0.948 -0.425 -2.372 -1.196 -0.340
H15 -5.668 4.575 1.128 -2.894 0.442 -0.265
H16 -0.130 -2.052 0.450 1.005 -1.781 2.313
H17 0.573 -1.551 -1.741 0.472 -0.108 2.734
H18 -0.001 -0.107 -0.290 2.815 -0.221 1.810
H19 -0.154 1.141 -0.353 1.752 0.638 0.726
H20 1.254 0.269 1.046 1.614 -1.144 -0.737
H21 0.189 0.155 -0.174 2.528 -2.070 0.277

CS(=O)(=O)c1cc(C=O)on1:

Energy above the relaxed shape: 1.545 eV

atom Fx Fy Fz x y z
C1 -0.035 2.030 0.008 1.153 2.399 1.030
S2 2.612 -0.293 -1.708 1.410 0.672 1.040
O3 -0.150 -0.762 2.354 1.154 0.189 2.327
O4 -1.818 0.854 0.900 2.656 0.314 0.358
C5 2.905 0.842 2.186 0.120 0.032 0.074
C6 5.912 -7.816 3.347 -0.162 -1.257 -0.188
C7 -3.203 -0.419 -1.826 -1.157 -1.276 -0.989
C8 -2.730 8.228 -1.597 -2.017 -2.370 -1.572
O9 1.892 -7.417 0.648 -1.787 -3.472 -1.539
O10 -2.639 1.626 -1.593 -1.519 -0.015 -1.154
N11 -2.412 2.207 -2.149 -0.701 0.814 -0.438
H12 -0.159 -0.186 0.804 1.220 2.753 -0.024
H13 0.913 -0.727 -0.699 0.177 2.705 1.505
H14 -0.635 -1.072 -0.712 1.954 2.925 1.634
H15 -1.517 3.131 -0.778 0.421 -2.280 0.153
H16 1.065 -0.226 0.816 -2.950 -1.962 -2.137